Relaxed molecules: calculated positions (Å); atoms in no particular order

atom x y z
H1 -1.175 -0.946 0.705
H2 -2.504 1.606 -0.447
O3 -0.112 0.962 -1.951
H4 -3.279 -0.036 -0.285
H5 0.720 0.645 1.280
H6 2.807 -0.952 0.339
N7 1.941 1.339 -0.918
C8 1.884 -1.470 0.111
C9 -2.312 0.713 1.571
C10 1.529 -2.536 0.827
C11 0.727 0.573 -0.855
H12 -0.168 1.952 0.500
H13 2.369 1.213 -1.827
H14 0.609 -3.070 0.622
H15 2.147 -2.907 1.632
H16 0.152 -1.482 -1.132
C17 0.029 0.877 0.470
C18 -2.550 0.668 0.087
H19 -2.105 1.678 2.010
H20 1.622 -1.000 -1.958
H21 1.722 2.324 -0.832
H22 -0.983 0.586 -1.798
C23 1.074 -0.911 -1.016
H24 -2.879 0.040 2.195
C25 -1.263 0.132 0.671

Bonds of each atom but hydrogen, with their lengths:
O3: C11 1.434, H22 0.961
N7: C11 1.437, H13 1.013, H21 1.013
C8: H6 1.083, C10 1.332, C23 1.496
C9: C18 1.504, H19 1.080, H24 1.079, C25 1.499
C10: C8 1.332, H14 1.083, H15 1.081
C11: O3 1.434, N7 1.437, C17 1.528, C23 1.533
C17: H5 1.090, C11 1.528, H12 1.093, C25 1.505
C18: H2 1.080, H4 1.080, C9 1.504, C25 1.512
C23: C8 1.496, C11 1.533, H16 1.091, H20 1.093
C25: H1 1.082, C9 1.499, C17 1.505, C18 1.512

Double bond: C8=C10

SMILES: C=CC[C@@](N)(O)CC1CC1

Atoms in the order of the SMILES: C10, C8, C23, C11, N7, O3, C17, C25, C9, C18

atom x y z
H1 4.635 1.556 3.753
H2 -1.697 -2.702 -1.925
H3 0.139 -1.888 -3.310
C4 -1.628 0.675 -2.018
H5 -3.870 -2.237 -0.850
C6 -1.200 -0.638 -2.211
H7 0.372 -0.179 -3.584
C8 -2.849 0.943 -1.408
C9 3.022 0.549 2.853
C10 -0.486 0.943 2.114
H11 1.938 1.427 1.239
S12 2.416 -0.860 0.659
C13 3.878 1.560 2.984
C14 0.150 -0.917 -2.809
H15 0.546 -0.606 3.088
C16 1.949 0.498 1.809
H17 2.275 -1.026 -2.194
H18 0.107 -0.620 -0.062
H19 -1.443 0.708 2.557
C20 0.604 0.233 2.404
C21 1.271 -0.902 -1.802
H22 -4.610 0.101 -0.509
C23 -3.243 -1.418 -1.174
H24 -3.168 1.965 -1.267
C25 -3.660 -0.105 -0.983
H26 3.076 -0.303 3.521
H27 -0.996 1.492 -2.342
C28 -2.021 -1.679 -1.783
C29 1.095 -0.756 -0.487
H30 -0.447 1.772 1.419
H31 3.840 2.415 2.322

Bonds of each atom but hydrogen, with their lengths:
C4: C6 1.394, C8 1.391, H27 1.083
C6: C4 1.394, C14 1.503, C28 1.393
C8: C4 1.391, H24 1.080, C25 1.392
C9: C13 1.331, C16 1.498, H26 1.084
C10: H19 1.080, C20 1.333, H30 1.082
S12: C16 1.840, C29 1.752
C13: H1 1.079, C9 1.331, H31 1.082
C14: H3 1.093, C6 1.503, H7 1.093, C21 1.507
C16: C9 1.498, H11 1.090, S12 1.840, C20 1.494
C20: C10 1.333, H15 1.084, C16 1.494
C21: C14 1.507, H17 1.085, C29 1.335
C23: H5 1.081, C25 1.391, C28 1.390
C25: C8 1.392, H22 1.081, C23 1.391
C28: H2 1.082, C6 1.393, C23 1.390
C29: S12 1.752, H18 1.084, C21 1.335

Double bonds: C9=C13, C10=C20, C21=C29
Aromatic bonds: C4:C6, C4:C8, C6:C28, C8:C25, C23:C25, C23:C28

C29=C21 E: S12 and C14 on opposite sides

SMILES: C=CC(C=C)S/C=C/Cc1ccccc1

Atoms in the order of the SMILES: C10, C20, C16, C9, C13, S12, C29, C21, C14, C6, C4, C8, C25, C23, C28

atom x y z
C1 -0.212 -0.364 0.100
Br2 2.370 0.419 1.402
C3 -1.471 0.139 0.834
C4 0.557 0.768 0.819
H5 0.127 -1.330 0.477
H6 -0.825 1.807 2.247
H7 0.605 1.669 0.214
H8 1.084 -0.683 -3.103
H9 -2.002 0.855 0.211
C10 -0.552 0.825 1.872
C11 -0.163 -0.318 -1.406
H12 1.000 -2.019 -1.931
H13 -0.325 0.161 2.703
C14 1.049 -0.935 -2.048
O15 -1.037 0.224 -2.047
H16 -2.161 -0.616 1.197
H17 1.955 -0.601 -1.541

Bonds of each atom but hydrogen, with their lengths:
C1: C3 1.542, C4 1.546, H5 1.091, C11 1.507
Br2: C4 1.936
C3: C1 1.542, H9 1.088, C10 1.547, H16 1.085
C4: C1 1.546, Br2 1.936, H7 1.086, C10 1.530
C10: C3 1.547, C4 1.530, H6 1.086, H13 1.088
C11: C1 1.507, C14 1.504, O15 1.212
C14: H8 1.085, C11 1.504, H12 1.091, H17 1.091
O15: C11 1.212

Double bond: C11=O15

SMILES: CC(=O)[C@@H]1CC[C@H]1Br

Atoms in the order of the SMILES: C14, C11, O15, C1, C3, C10, C4, Br2

atom x y z
C1 2.056 0.661 -1.190
H2 -0.376 1.235 2.080
S3 -1.713 -1.089 -1.783
S4 1.674 -1.314 0.381
C5 0.806 0.138 0.700
H6 0.665 2.083 -0.209
C7 -0.216 0.198 1.794
C8 2.448 -0.631 -0.984
C9 1.110 1.099 -0.224
H10 -2.917 0.923 -1.419
H11 -1.211 -1.810 -0.772
C12 -1.519 -0.391 1.286
N13 -2.220 0.464 0.425
C14 -2.344 0.225 -0.815
H15 3.159 -1.209 -1.550
H16 2.431 1.274 -1.994
O17 -1.928 -1.480 1.613
H18 0.092 -0.377 2.665

Bonds of each atom but hydrogen, with their lengths:
C1: C8 1.366, C9 1.421, H16 1.078
S3: H11 1.339, C14 1.750
S4: C5 1.721, C8 1.711
C5: S4 1.721, C7 1.498, C9 1.367
C7: H2 1.088, C5 1.498, C12 1.517, H18 1.088
C8: C1 1.366, S4 1.711, H15 1.077
C9: C1 1.421, C5 1.367, H6 1.080
C12: C7 1.517, N13 1.401, O17 1.208
N13: C12 1.401, C14 1.269
C14: S3 1.750, H10 1.086, N13 1.269
O17: C12 1.208

Double bonds: C12=O17, N13=C14
Aromatic bonds: C1:C8, C1:C9, S4:C5, S4:C8, C5:C9

N13=C14 Z: C12 and S3 on the same side

SMILES: O=C(Cc1cccs1)/N=C\S

Atoms in the order of the SMILES: O17, C12, C7, C5, C9, C1, C8, S4, N13, C14, S3